# Enthalpies of isomers of C12H22N2S, computed (isolated molecules, 298.15 K, ±0.011 eV)

isomer	enthalpy above the lowest of these (eV)
N[C@@H]1CC[C@H]2N[C@@H]2[C@H]1CSC1CCCC1	1.555
N[C@@H]1CC[C@H]2N[C@H]2[C@@H]1CSC1CCCC1	0.060
N[C@@H]1CC[C@@H]2N[C@@H]2[C@@H]1CSC1CCCC1	0.000